Distorted molecules, calculated positions (Å), displacements from the relaxed shape (Å), forces (eV/Å, ±0.009) and work on the way back, half of force times distance (eV). Atoms in the order of the SMILES, hydrogens last

C[S@@](=O)[C@@H]1O[C@@H]1OC(F)(F)F

atom  x (Å)   y (Å)   z (Å)   dx (Å)  dy (Å)  dz (Å)  Fx (eV/Å)  Fy (eV/Å)  Fz (eV/Å)  work (eV)
C1    1.316   1.870   -0.354  0.018   -0.001  0.074   -1.297     0.091      -2.686     0.111
S2    1.819   0.195   -0.807  0.005   0.010   -0.019  0.857      -0.161     0.912      0.007
O3    3.289   0.097   -0.529  0.023   -0.021  -0.002  -1.019     0.079      -0.281     0.012
C4    1.016   -0.535  0.672   -0.017  -0.035  -0.021  0.050      -0.166     1.121      0.009
O5    0.426   -1.840  0.554   -0.061  -0.022  0.000   0.328      0.559      -0.516     0.016
C6    -0.438  -0.720  0.729   -0.043  0.033   -0.029  0.920      -0.977     0.878      0.049
O7    -1.122  -0.296  -0.377  0.018   0.038   -0.027  -2.428     -0.958     0.841      0.051
C8    -2.452  -0.895  -0.483  -0.098  0.030   -0.004  5.100      -3.198     3.177      0.304
F9    -2.322  -2.279  -0.522  -0.060  -0.033  0.029   0.029      1.633      -0.597     0.036
F10   -2.834  -0.421  -1.535  0.072   0.045   0.045   -2.972     1.446      -4.082     0.166
F11   -3.221  -0.723  0.552   -0.071  -0.085  -0.001  -0.456     1.191      0.374      0.035
H12   0.209   1.959   -0.520  -0.008  0.018   0.005   0.947      -0.184     0.473      0.004
H13   1.774   2.519   -1.125  -0.013  0.018   0.041   -0.011     -0.316     0.532      -0.008
H14   1.640   2.135   0.604   0.007   -0.008  0.032   0.410      0.294      1.451      -0.023
H15   1.618   -0.375  1.609   -0.009  -0.057  0.027   -0.493     -0.049     -1.065     0.011
H16   -0.982  -0.857  1.675   -0.028  -0.097  -0.009  0.037      0.716      -0.534     0.033

Sum of the work: 0.814 eV. Energy above the relaxed shape: 0.816 eV

C[Si](C)(C)[C@@H]1CC[C@H]1O

atom  x (Å)   y (Å)   z (Å)   dx (Å)  dy (Å)  dz (Å)  Fx (eV/Å)  Fy (eV/Å)  Fz (eV/Å)  work (eV)
C1    1.650   1.487   0.001   -0.027  -0.004  0.008   2.106      -0.061     1.324      0.023
Si2   0.822   0.086   -0.793  0.053   0.010   0.034   -1.689     -1.129     -1.392     0.074
C3    1.916   -1.428  -0.831  0.053   0.009   0.034   -0.898     -0.134     -2.467     0.066
C4    0.221   0.510   -2.573  -0.060  -0.062  -0.011  2.266      2.654      1.206      0.157
C5    -0.745  -0.290  0.128   0.025   0.024   -0.038  1.010      -0.201     2.276      0.033
C6    -1.720  0.783   0.567   0.077   -0.014  0.030   -2.194     2.191      -1.861     0.128
C7    -2.054  0.052   1.879   -0.026  -0.032  -0.008  3.773      2.891      1.040      0.099
C8    -0.632  -0.646  1.718   0.032   -0.053  0.029   0.536      3.272      -0.647     0.088
O9    -0.385  -1.897  2.179   0.065   0.006   0.034   -2.625     -3.139     -1.062     0.113
H10   1.066   2.379   0.068   0.007   -0.008  0.020   -0.415     0.573      -0.019     0.004
H11   2.027   1.240   1.068   0.037   0.006   0.062   -0.545     0.311      -1.749     0.063
H12   2.539   1.700   -0.634  -0.036  -0.046  -0.061  -0.342     0.105      0.570      0.014
H13   2.837   -1.138  -1.395  0.038   0.102   -0.005  -0.580     -0.643     0.480      0.045
H14   1.345   -2.285  -1.369  -0.021  -0.018  0.000   1.146      1.399      0.806      0.025
H15   2.124   -1.724  0.156   0.020   0.039   0.008   0.556      -0.553     1.246      0.000
H16   -0.285  -0.209  -3.125  -0.047  0.032   -0.053  -0.977     -1.489     -0.711     -0.018
H17   1.128   0.813   -3.163  -0.028  -0.021  -0.005  -0.703     -0.277     0.299      -0.012
H18   -0.388  1.440   -2.515  -0.004  0.003   0.036   0.179      -0.614     -0.053     0.002
H19   -1.323  -1.079  -0.275  -0.005  0.071   0.010   -0.537     -1.069     -0.769     0.040
H20   -2.634  0.938   -0.163  0.020   0.015   -0.043  1.685      -0.255     1.354      0.014
H21   -1.261  1.831   0.659   0.051   0.067   -0.016  -0.533     -1.564     0.289      0.068
H22   -2.203  0.722   2.769   -0.013  0.044   -0.015  -0.061     -0.971     -0.671     0.016
H23   -2.775  -0.651  1.753   0.048   0.008   -0.039  -2.370     -1.950     -0.304     0.059
H24   0.202   0.023   2.155   0.073   0.016   0.016   -1.355     -0.879     -0.514     0.061
H25   -1.166  -2.479  1.790   -0.031  -0.019  0.022   2.563      1.536      1.328      0.040

Sum of the work: 1.202 eV. Energy above the relaxed shape: 1.238 eV

C=C[C@@H]1C(=O)NC(=O)[C@@H]1N

atom  x (Å)   y (Å)   z (Å)   dx (Å)  dy (Å)  dz (Å)  Fx (eV/Å)  Fy (eV/Å)  Fz (eV/Å)  work (eV)
C1    0.202   1.519   1.764   0.003   0.016   -0.061  0.882      -2.235     5.066      0.171
C2    0.752   0.359   1.384   -0.040  -0.077  0.091   1.171      2.229      -3.158     0.253
C3    1.031   0.253   -0.148  0.106   0.113   0.029   -11.167    -1.695     2.795      0.647
C4    0.376   1.240   -1.044  0.093   0.008   -0.024  -3.600     -3.167     -0.218     0.177
O5    0.810   2.274   -1.267  0.110   -0.066  -0.033  1.291      4.281      -1.363     0.048
N6    -1.100  0.713   -1.631  -0.173  -0.025  -0.148  16.253     -11.709    12.863     2.211
C7    -1.047  -0.647  -1.159  0.105   -0.058  0.008   -12.376    0.776      -2.815     0.684
O8    -2.282  -1.248  -1.227  -0.103  -0.055  0.119   6.237      1.805      0.601      0.335
C9    0.096   -1.245  -0.595  -0.058  -0.111  -0.004  5.400      2.290      -2.771     0.278
N10   0.115   -2.075  0.505   0.096   0.060   0.065   -1.834     -5.515     -1.745     0.310
H11   -0.272  2.187   1.169   -0.047  -0.104  -0.048  -1.012     1.828      -2.004     0.023
H12   0.135   1.750   2.885   -0.013  0.128   -0.012  -0.012     -0.388     -1.749     0.014
H13   1.321   -0.351  1.951   0.098   -0.033  0.011   -0.214     -0.027     0.562      0.007
H14   1.855   -0.065  -0.406  -0.127  -0.131  0.025   8.663      -2.186     -2.323     0.436
H15   -1.557  1.218   -2.089  0.035   -0.093  -0.112  -9.547     9.003      -9.036     0.080
H16   0.675   -1.712  -1.593  0.002   -0.122  -0.156  -1.142     0.985      2.688      0.271
H17   -0.438  -3.134  0.074   0.027   -0.196  0.014   1.748      4.142      2.322      0.366
H18   -0.396  -1.642  1.254   0.162   0.142   0.060   -0.739     -0.416     0.289      0.081

Sum of the work: 6.392 eV. Energy above the relaxed shape: 6.990 eV